## Geometry (computed, isolated molecules, Å, at the energy minimum)

41
C16H20F3NS
C -3.180 -1.890 -0.254
C 1.523 0.354 -1.873
C -1.499 -0.709 2.181
H -2.243 -1.277 -2.094
C 2.661 0.703 -0.952
H 0.290 1.645 0.511
H -3.810 -1.446 0.520
C -0.991 -1.444 0.928
S 0.473 -1.020 -1.322
H -3.702 -0.376 -1.700
H -0.042 -1.922 1.182
H 5.494 1.790 1.349
C 3.543 -0.273 -0.484
H 1.054 0.205 1.162
F -3.051 1.979 -1.788
C -1.837 1.433 -1.599
H -1.531 1.476 2.114
C -1.944 0.268 -0.633
H -0.208 0.840 3.064
C 0.092 0.658 0.916
C -2.805 -0.826 -1.275
H -3.777 -2.667 -0.733
C 4.581 0.106 0.350
C 3.785 2.345 0.178
N 2.779 1.994 -0.632
H 3.395 -1.307 -0.763
H 0.936 1.245 -2.070
F -1.385 1.082 -2.808
H 1.915 -0.002 -2.828
H 5.279 -0.629 0.726
H -1.400 -3.074 -0.402
H -2.196 -3.206 1.155
H -2.584 -0.597 2.156
H 3.848 3.398 0.421
H -1.265 -1.284 3.075
C 4.705 1.447 0.696
C -0.801 0.669 2.167
C -0.621 -0.297 -0.053
F -1.046 2.421 -1.158
H -2.502 0.689 0.209
C -1.930 -2.502 0.364
SMILES: FC(F)(F)[C@H]1CCC[C@@H]2CCC[C@@]21SCc1ccccn1

22
C5H10O5S2
O 0.237 -1.566 -1.931
C 1.355 -0.669 -0.128
H -3.303 -1.222 1.140
H 3.710 1.035 0.321
H 3.046 2.201 1.500
H -0.694 -1.657 -2.197
C -2.308 -0.839 0.923
H -0.594 1.219 -0.288
S 1.639 0.383 1.229
C 2.818 1.561 0.650
H -0.828 0.845 -2.023
H -1.567 -1.631 0.991
O -2.490 -1.384 -1.623
H -2.053 -0.009 1.577
O 2.275 -0.415 2.232
C -0.752 0.431 -1.016
O -3.323 0.813 -0.821
H 2.072 -1.473 -0.214
C 0.318 -0.617 -0.981
H 2.379 2.139 -0.158
O 0.437 1.105 1.552
S -2.374 -0.251 -0.734
SMILES: CS(=O)(=O)/C=C(/O)CS(C)(=O)=O

22
C5H10O5S2
O 1.785 1.379 0.091
H 2.548 -0.593 -2.706
S 1.715 1.109 -1.315
H 0.005 0.208 -2.682
S -2.091 -0.634 1.558
O -0.199 -1.461 -0.753
H -0.650 -1.967 -0.042
O -3.475 -0.332 1.748
H -0.146 -0.227 2.816
H 2.258 -1.164 -1.029
H -1.724 1.354 0.247
H -1.432 0.982 3.127
O -1.690 -2.008 1.321
C -1.209 -0.070 2.976
H -0.481 1.648 -1.758
O 2.098 2.108 -2.266
H -1.572 -0.660 3.815
C -0.604 -0.192 -0.663
C 2.634 -0.357 -1.649
C -1.446 0.312 0.261
C 0.012 0.680 -1.701
H 3.664 -0.114 -1.397
SMILES: CS(=O)(=O)/C=C(\O)CS(C)(=O)=O